A relaxed molecule: calculated positions (bohr); atoms in the order of the SMILES, hydrogens last

CC(C)[C@@H]1CO[C@H](N=[N+]=[N-])C1

atom x y z
C1 2.454 -1.466 3.993
C2 1.131 -2.027 1.496
C3 2.442 -4.201 0.139
C4 1.028 0.319 -0.171
C5 -0.271 2.584 1.049
O6 -1.074 4.113 -1.023
C7 -2.000 2.452 -2.872
N8 -4.707 1.858 -2.458
N9 -6.061 3.765 -2.514
N10 -7.464 5.379 -2.515
C11 -0.513 -0.016 -2.617
H12 2.550 -3.156 5.168
H13 1.480 -0.006 5.069
H14 4.386 -0.824 3.654
H15 -0.822 -2.583 1.898
H16 2.472 -5.890 1.316
H17 4.397 -3.699 -0.292
H18 1.505 -4.676 -1.633
H19 2.961 0.872 -0.655
H20 0.955 3.741 2.220
H21 -1.909 1.978 2.162
H22 -1.789 3.397 -4.689
H23 -1.828 -1.591 -2.466
H24 0.684 -0.330 -4.255